Calculated reaction enthalpies from bond strengths (isolated molecules, 298.15 K, bond dissociation enthalpies in kJ/mol, machine-learned potential, ±2 kJ/mol):

C=Cc1cccc(-c2ccc(F)cc2)c1 + OO (hydrogen peroxide) -> Oc1cccc(-c2ccc(F)cc2)c1 + C=CO (vinyl alcohol)
Broken: C-C in C=Cc1cccc(-c2ccc(F)cc2)c1 484.9, O-O in OO (hydrogen peroxide) 209.5
Formed: C-O in Oc1cccc(-c2ccc(F)cc2)c1 466.5, C-O in C=CO (vinyl alcohol) 458.8
ΔH = 694.4 - 925.3 = -230.9 kJ/mol

C=Cc1cccc(-c2ccc(N)cc2)c1 + Br (hydrogen bromide) -> C=CBr + Nc1ccc(-c2ccccc2)cc1 ((4-aminophenyl)benzene)
Broken: C-C in C=Cc1cccc(-c2ccc(N)cc2)c1 484.3, Br-H in Br (hydrogen bromide) 364.7
Formed: C-Br in C=CBr 333.9, C-H in Nc1ccc(-c2ccccc2)cc1 ((4-aminophenyl)benzene) 470.5
ΔH = 849.0 - 804.4 = 44.6 kJ/mol

C=Cc1cccc(Br)c1 + O (water) -> Oc1cccc(Br)c1 + C=C (ethylene)
Broken: C-C in C=Cc1cccc(Br)c1 485.0, O-H in O (water) 496.4
Formed: C-O in Oc1cccc(Br)c1 466.1, C-H in C=C (ethylene) 462.1
ΔH = 981.4 - 928.2 = 53.2 kJ/mol

C=Cc1cccc(C(F)(F)F)c1 + Cl (hydrogen chloride) -> C=Cc1ccc(Cl)c(C(F)(F)F)c1 + [H][H] (hydrogen)
Broken: C-H in C=Cc1cccc(C(F)(F)F)c1 479.2, Cl-H in Cl (hydrogen chloride) 431.1
Formed: C-Cl in C=Cc1ccc(Cl)c(C(F)(F)F)c1 399.2, H-H in [H][H] (hydrogen) 435.4
ΔH = 910.3 - 834.6 = 75.7 kJ/mol